Bond lengths and angles (calculated, gas phase, atoms numbered as in the SMILES, hydrogens last):

**CCOc1ncc(C#C[C@H]2CCC[C@@H](NN)C2)[nH]1**

| bond | length (Å) |
| --- | --- |
| C1-C2 | 1.511 |
| C2-O3 | 1.438 |
| O3-C4 | 1.334 |
| C4:N5 | 1.309 |
| N5:C6 | 1.383 |
| C6:C7 | 1.367 |
| C7-C8 | 1.412 |
| C8#C9 | 1.210 |
| C9-C10 | 1.462 |
| C10-C11 | 1.536 |
| C11-C12 | 1.524 |
| C12-C13 | 1.525 |
| C13-C14 | 1.527 |
| C14-N15 | 1.467 |
| N15-N16 | 1.425 |
| C14-C17 | 1.530 |
| C7:N18 | 1.393 |
| N18:C4 | 1.349 |
| C17-C10 | 1.540 |

| angle | value (degrees) |
| --- | --- |
| C1-C2-O3 | 111.3 |
| C2-O3-C4 | 114.9 |
| O3-C4-N5 | 127.9 |
| O3-C4-N18 | 118.8 |
| N5-C4-N18 | 113.3 |
| C4-N5-C6 | 104.4 |
| N5-C6-C7 | 110.9 |
| C6-C7-C8 | 135.6 |
| C6-C7-N18 | 105.0 |
| C8-C7-N18 | 119.4 |
| C7-C8-C9 | 166.1 |
| C8-C9-C10 | 173.1 |
| C9-C10-C11 | 111.2 |
| C9-C10-C17 | 110.3 |

**COC(=O)CC(=O)OC(=O)CCC(C)=O**

| bond | length (Å) |
| --- | --- |
| C1-O2 | 1.440 |
| O2-C3 | 1.331 |
| C3=O4 | 1.205 |
| C3-C5 | 1.510 |
| C5-C6 | 1.509 |
| C6=O7 | 1.191 |
| C6-O8 | 1.385 |
| O8-C9 | 1.364 |
| C9=O10 | 1.201 |
| C9-C11 | 1.498 |
| C11-C12 | 1.515 |
| C12-C13 | 1.518 |
| C13-C14 | 1.502 |
| C13=O15 | 1.211 |

| angle | value (degrees) |
| --- | --- |
| C1-O2-C3 | 114.2 |
| O2-C3-O4 | 124.5 |
| O2-C3-C5 | 110.9 |
| O4-C3-C5 | 124.6 |
| C3-C5-C6 | 114.1 |
| C5-C6-O7 | 123.8 |
| C5-C6-O8 | 118.2 |
| O7-C6-O8 | 118.0 |
| C6-O8-C9 | 121.5 |
| O8-C9-O10 | 123.3 |
| O8-C9-C11 | 111.1 |
| O10-C9-C11 | 125.6 |
| C9-C11-C12 | 110.8 |
| C11-C12-C13 | 112.4 |

**O=N[C@H](CCC(=O)O)c1ccccc1**

| bond | length (Å) |
| --- | --- |
| O1=N2 | 1.205 |
| N2-C3 | 1.501 |
| C3-C4 | 1.531 |
| C4-C5 | 1.520 |
| C5-C6 | 1.503 |
| C6=O7 | 1.204 |
| C6-O8 | 1.348 |
| C3-C9 | 1.503 |
| C9:C10 | 1.393 |
| C10:C11 | 1.391 |
| C11:C12 | 1.390 |
| C12:C13 | 1.392 |
| C13:C14 | 1.389 |
| C14:C9 | 1.396 |

| angle | value (degrees) |
| --- | --- |
| O1-N2-C3 | 113.3 |
| N2-C3-C4 | 105.5 |
| N2-C3-C9 | 107.7 |
| C4-C3-C9 | 113.3 |
| C3-C4-C5 | 113.6 |
| C4-C5-C6 | 113.5 |
| C5-C6-O7 | 126.1 |
| C5-C6-O8 | 111.3 |
| O7-C6-O8 | 122.5 |
| C3-C9-C10 | 119.8 |
| C3-C9-C14 | 121.0 |
| C10-C9-C14 | 119.2 |
| C9-C10-C11 | 120.5 |
| C10-C11-C12 | 120.0 |

**C[C@H](C#N)O[C@H]1CCS[C@H](CCC2CCC2)C1**

| bond | length (Å) |
| --- | --- |
| C1-C2 | 1.516 |
| C2-C3 | 1.483 |
| C3#N4 | 1.156 |
| C2-O5 | 1.405 |
| O5-C6 | 1.436 |
| C6-C7 | 1.524 |
| C7-C8 | 1.520 |
| C8-S9 | 1.806 |
| S9-C10 | 1.816 |
| C10-C11 | 1.526 |
| C11-C12 | 1.529 |
| C12-C13 | 1.514 |
| C13-C14 | 1.545 |
| C14-C15 | 1.544 |
| C15-C16 | 1.544 |
| C10-C17 | 1.522 |
| C17-C6 | 1.520 |
| C16-C13 | 1.547 |

| angle | value (degrees) |
| --- | --- |
| C1-C2-C3 | 110.6 |
| C1-C2-O5 | 108.0 |
| C3-C2-O5 | 110.3 |
| C2-C3-N4 | 179.3 |
| C2-O5-C6 | 114.5 |
| O5-C6-C7 | 110.6 |
| O5-C6-C17 | 106.2 |
| C7-C6-C17 | 113.6 |
| C6-C7-C8 | 112.6 |
| C7-C8-S9 | 112.2 |
| C8-S9-C10 | 97.9 |
| S9-C10-C11 | 107.3 |
| S9-C10-C17 | 110.6 |
| C11-C10-C17 | 112.8 |

**N#C[C@](O)(CCO)CCF**

| bond | length (Å) |
| --- | --- |
| N1#C2 | 1.157 |
| C2-C3 | 1.488 |
| C3-O4 | 1.411 |
| C3-C5 | 1.536 |
| C5-C6 | 1.514 |
| C6-O7 | 1.431 |
| C3-C8 | 1.531 |
| C8-C9 | 1.509 |
| C9-F10 | 1.394 |

| angle | value (degrees) |
| --- | --- |
| N1-C2-C3 | 178.5 |
| C2-C3-O4 | 109.6 |
| C2-C3-C5 | 108.6 |
| C2-C3-C8 | 107.5 |
| O4-C3-C5 | 111.5 |
| O4-C3-C8 | 106.4 |
| C5-C3-C8 | 113.1 |
| C3-C5-C6 | 113.7 |
| C5-C6-O7 | 108.1 |
| C3-C8-C9 | 113.9 |
| C8-C9-F10 | 110.4 |

**CS(=O)(=O)c1cc(F)n[nH]1**

| bond | length (Å) |
| --- | --- |
| C1-S2 | 1.762 |
| S2=O3 | 1.434 |
| S2=O4 | 1.427 |
| S2-C5 | 1.749 |
| C5:C6 | 1.380 |
| C6:C7 | 1.401 |
| C7-F8 | 1.318 |
| C7:N9 | 1.319 |
| N9:N10 | 1.339 |
| N10:C5 | 1.350 |

| angle | value (degrees) |
| --- | --- |
| C1-S2-O3 | 108.2 |
| C1-S2-O4 | 108.2 |
| C1-S2-C5 | 103.9 |
| O3-S2-O4 | 121.6 |
| O3-S2-C5 | 105.1 |
| O4-S2-C5 | 108.5 |
| S2-C5-C6 | 132.8 |
| S2-C5-N10 | 119.7 |
| C6-C5-N10 | 107.5 |
| C5-C6-C7 | 102.3 |
| C6-C7-F8 | 126.2 |
| C6-C7-N9 | 114.2 |
| F8-C7-N9 | 119.7 |
| C7-N9-N10 | 103.3 |